Conformers (computed, isolated molecules, atoms numbered as in the SMILES, hydrogens last, ±0.004 eV)

**C#CC[C@H](C=C)S/C=C/N(C)C**

{"conformer": "1", "shape": "C2-C3-C4-C5 -64°; C3-C4-C5-C6 -15°; C3-C4-S7-C8 60°; C4-S7-C8-C9 96°; C8-C9-N10-C11 152°", "delta_e_ev": 0.000}
{"conformer": "2", "shape": "C2-C3-C4-C5 -173°; C3-C4-C5-C6 -16°; C3-C4-S7-C8 55°; C4-S7-C8-C9 97°; C8-C9-N10-C11 9°", "delta_e_ev": 0.012}
{"conformer": "3", "shape": "C2-C3-C4-C5 -174°; C3-C4-C5-C6 129°; C3-C4-S7-C8 -178°; C4-S7-C8-C9 105°; C8-C9-N10-C11 -7°", "delta_e_ev": 0.017}
{"conformer": "4", "shape": "C2-C3-C4-C5 -177°; C3-C4-C5-C6 118°; C3-C4-S7-C8 56°; C4-S7-C8-C9 -102°; C8-C9-N10-C11 -9°", "delta_e_ev": 0.024}
{"conformer": "5", "shape": "C2-C3-C4-C5 -178°; C3-C4-C5-C6 116°; C3-C4-S7-C8 50°; C4-S7-C8-C9 101°; C8-C9-N10-C11 -151°", "delta_e_ev": 0.040}

**C#CC[C@H](C=C)S/C=C\N(C)C**

{"conformer": "1", "shape": "C2-C3-C4-C5 -169°; C3-C4-C5-C6 -13°; C3-C4-S7-C8 64°; C4-S7-C8-C9 -116°; C8-C9-N10-C11 -10°", "delta_e_ev": 0.000}
{"conformer": "2", "shape": "C2-C3-C4-C5 -68°; C3-C4-C5-C6 123°; C3-C4-S7-C8 -57°; C4-S7-C8-C9 -47°; C8-C9-N10-C11 -51°", "delta_e_ev": 0.033}
{"conformer": "3", "shape": "C2-C3-C4-C5 -63°; C3-C4-C5-C6 -13°; C3-C4-S7-C8 66°; C4-S7-C8-C9 -111°; C8-C9-N10-C11 -12°", "delta_e_ev": 0.039}
{"conformer": "4", "shape": "C2-C3-C4-C5 -68°; C3-C4-C5-C6 -7°; C3-C4-S7-C8 -67°; C4-S7-C8-C9 -79°; C8-C9-N10-C11 -20°", "delta_e_ev": 0.073}
{"conformer": "5", "shape": "C2-C3-C4-C5 -59°; C3-C4-C5-C6 122°; C3-C4-S7-C8 65°; C4-S7-C8-C9 -104°; C8-C9-N10-C11 -161°", "delta_e_ev": 0.075}

**CN(C)c1cc(CO)ccc1CN**

{"conformer": "1", "shape": "C1-N2-C4-C5 -101°; C5-C6-C7-O8 -53°; C6-C7-O8-H23 -55°; C10-C11-C12-N13 -111°; C11-C12-N13-H28 58°", "delta_e_ev": 0.000}
{"conformer": "2", "shape": "C1-N2-C4-C5 -112°; C5-C6-C7-O8 47°; C6-C7-O8-H23 53°; C10-C11-C12-N13 83°; C11-C12-N13-H28 -58°", "delta_e_ev": 0.012}
{"conformer": "3", "shape": "C1-N2-C4-C5 19°; C5-C6-C7-O8 -45°; C6-C7-O8-H23 -54°; C10-C11-C12-N13 -30°; C11-C12-N13-H28 67°", "delta_e_ev": 0.046}
{"conformer": "4", "shape": "C1-N2-C4-C5 111°; C5-C6-C7-O8 -157°; C6-C7-O8-H23 -174°; C10-C11-C12-N13 -83°; C11-C12-N13-H28 173°", "delta_e_ev": 0.067}

**O=C1O[C@H](F)C[C@H]1Br**

{"conformer": "1", "shape": "differs in other angles", "delta_e_ev": 0.000}
{"conformer": "2", "shape": "differs in other angles", "delta_e_ev": 0.049}

**O=C1O[C@H](F)C[C@@H]1Br**

{"conformer": "1", "shape": "differs in other angles", "delta_e_ev": 0.000}
{"conformer": "2", "shape": "differs in other angles", "delta_e_ev": 0.080}

**C[C@](Cl)(CBr)[C@H]1[C@H](S(N)(=O)=O)[C@@]2([C@H](N)O)CC[C@]12C(N)=O**

{"conformer": "1", "shape": "C1-C2-C4-Br5 60°; C1-C2-C6-C7 86°; C6-C7-S8-N9 -164°; C7-S8-N9-H29 81°; C7-C12-C13-N14 81°; hydrogen bond N9-H···N14 2.18 Å; hydrogen bond O15-H···O11 1.76 Å", "delta_e_ev": 0.000}
{"conformer": "2", "shape": "C1-C2-C4-Br5 -62°; C1-C2-C6-C7 -166°; C6-C7-S8-N9 -167°; C7-S8-N9-H29 56°; C7-C12-C13-N14 81°; hydrogen bond N9-H···N14 2.26 Å; hydrogen bond N14-H···O11 2.16 Å; hydrogen bond O15-H···O11 1.89 Å", "delta_e_ev": 0.081}
{"conformer": "3", "shape": "C1-C2-C4-Br5 -67°; C1-C2-C6-C7 -55°; C6-C7-S8-N9 93°; C7-S8-N9-H29 -109°; C7-C12-C13-N14 -140°; hydrogen bond O15-H···O10 2.00 Å", "delta_e_ev": 0.251}
{"conformer": "4", "shape": "C1-C2-C4-Br5 -65°; C1-C2-C6-C7 66°; C6-C7-S8-N9 -156°; C7-S8-N9-H29 58°; C7-C12-C13-N14 85°; hydrogen bond N9-H···N14 2.01 Å; hydrogen bond O15-H···O11 1.73 Å", "delta_e_ev": 0.348}